Calculated conformers (gas phase, atoms numbered as in the SMILES, hydrogens last, machine-learned potential, ±0.4 kJ/mol)

**C=C/C=C/OCc1ccc(C(F)(F)F)cc1**

conformer: shape | relative energy (kJ/mol)
1: C1-C2-C3-C4 -179°; C3-C4-O5-C6 3°; C4-O5-C6-C7 -74°; O5-C6-C7-C8 150°; C9-C10-C11-F12 -149° | 0.00
2: C1-C2-C3-C4 -180°; C3-C4-O5-C6 0°; C4-O5-C6-C7 180°; O5-C6-C7-C8 90°; C9-C10-C11-F12 -151° | 1.51
3: C1-C2-C3-C4 -180°; C3-C4-O5-C6 171°; C4-O5-C6-C7 -71°; O5-C6-C7-C8 155°; C9-C10-C11-F12 -160° | 5.28
4: C1-C2-C3-C4 180°; C3-C4-O5-C6 -159°; C4-O5-C6-C7 -168°; O5-C6-C7-C8 -155°; C9-C10-C11-F12 -85° | 8.51
5: C1-C2-C3-C4 38°; C3-C4-O5-C6 4°; C4-O5-C6-C7 -75°; O5-C6-C7-C8 152°; C9-C10-C11-F12 29° | 11.97

**C=C/C=C\OCc1ccc(C(F)(F)F)cc1**

1: C1-C2-C3-C4 180°; C3-C4-O5-C6 166°; C4-O5-C6-C7 -73°; O5-C6-C7-C8 -20°; C9-C10-C11-F12 -94° | 0.00
2: C1-C2-C3-C4 -179°; C3-C4-O5-C6 164°; C4-O5-C6-C7 -73°; O5-C6-C7-C8 -21°; C9-C10-C11-F12 -2° | 0.00
3: C1-C2-C3-C4 -180°; C3-C4-O5-C6 -167°; C4-O5-C6-C7 72°; O5-C6-C7-C8 -161°; C9-C10-C11-F12 -71° | 0.02
4: C1-C2-C3-C4 -180°; C3-C4-O5-C6 -164°; C4-O5-C6-C7 -171°; O5-C6-C7-C8 -144°; C9-C10-C11-F12 36° | 3.51

**C=C/C=C/OCc1ccc(Cl)cc1**

1: C1-C2-C3-C4 -179°; C3-C4-O5-C6 2°; C4-O5-C6-C7 -74°; O5-C6-C7-C8 -34° | 0.00
2: C1-C2-C3-C4 -180°; C3-C4-O5-C6 0°; C4-O5-C6-C7 -180°; O5-C6-C7-C8 89° | 0.64
3: C1-C2-C3-C4 180°; C3-C4-O5-C6 176°; C4-O5-C6-C7 67°; O5-C6-C7-C8 44° | 5.38
4: C1-C2-C3-C4 -179°; C3-C4-O5-C6 -170°; C4-O5-C6-C7 -66°; O5-C6-C7-C8 -42° | 5.53
5: C1-C2-C3-C4 180°; C3-C4-O5-C6 -170°; C4-O5-C6-C7 -173°; O5-C6-C7-C8 52° | 8.58

**C=CC/C=C/OC**

1: C1-C2-C3-C4 -116°; C2-C3-C4-C5 -117°; C4-C5-O6-C7 0° | 0.00
2: C1-C2-C3-C4 8°; C2-C3-C4-C5 -116°; C4-C5-O6-C7 0° | 0.67
3: C1-C2-C3-C4 122°; C2-C3-C4-C5 -118°; C4-C5-O6-C7 -1° | 2.89
4: C1-C2-C3-C4 -119°; C2-C3-C4-C5 -118°; C4-C5-O6-C7 -166° | 9.76
5: C1-C2-C3-C4 9°; C2-C3-C4-C5 -117°; C4-C5-O6-C7 -166° | 9.87

**C=CC/C=C\OC**

1: C1-C2-C3-C4 -118°; C2-C3-C4-C5 -118°; C4-C5-O6-C7 -172° | 0.00
2: C1-C2-C3-C4 -117°; C2-C3-C4-C5 -114°; C4-C5-O6-C7 170° | 0.11
3: C1-C2-C3-C4 8°; C2-C3-C4-C5 -116°; C4-C5-O6-C7 165° | 0.56
4: C1-C2-C3-C4 9°; C2-C3-C4-C5 -119°; C4-C5-O6-C7 178° | 0.58
5: C1-C2-C3-C4 10°; C2-C3-C4-C5 -114°; C4-C5-O6-C7 -179° | 0.59

**C=CC/C=C/OCB(O)O**

1: C1-C2-C3-C4 -116°; C2-C3-C4-C5 -118°; C4-C5-O6-C7 0°; C5-O6-C7-B8 179°; O6-C7-B8-O9 0° | 0.00
2: C1-C2-C3-C4 -122°; C2-C3-C4-C5 118°; C4-C5-O6-C7 0°; C5-O6-C7-B8 -180°; O6-C7-B8-O9 1° | 2.62
3: C1-C2-C3-C4 -118°; C2-C3-C4-C5 -117°; C4-C5-O6-C7 0°; C5-O6-C7-B8 -180°; O6-C7-B8-O9 0° | 10.95